**Computed bond dissociation enthalpies (gas phase, 298.15 K, ±2 kJ/mol)**

NCC1CCC(N)CC1

bond,radicals formed,bond dissociation enthalpy (kJ/mol)
N-H,[NH]C1CCC(CN)CC1 + hydrogen atom ([H]),421.0
C-H,NCC1C[CH]C(N)CC1 + hydrogen atom ([H]),418.1
N-H,[NH]CC1CCC(N)CC1 + hydrogen atom ([H]),414.7
C-H,NCC1[CH]CC(N)CC1 + hydrogen atom ([H]),414.5
C-H,NC[C]1CCC(N)CC1 + hydrogen atom ([H]),408.2
C-H,N[CH]C1CCC(N)CC1 + hydrogen atom ([H]),385.5
C-H,NCC1CC[C](N)CC1 + hydrogen atom ([H]),381.4
C-N,NCC1CC[CH]CC1 + amino radical ([NH2]),363.2
C-N,amino radical ([NH2]) + [CH2]C1CCC(N)CC1,357.5
C-C,[CH2]N + NC1CC[CH]CC1,341.1

CC(=O)OCN(C=O)CS

bond,radicals formed,bond dissociation enthalpy (kJ/mol)
C-O,acetyl radical (C[C]=O) + [O]CN(C=O)CS,420.8
C-H,CC(=O)O[CH]N(C=O)CS + hydrogen atom ([H]),417.3
C-H,[CH2]C(=O)OCN(C=O)CS + hydrogen atom ([H]),414.1
C-N,CC(=O)OC[N]CS + formyl radical ([CH]=O),404.5
C-N,[CH2]OC(C)=O + O=C[N]CS,402.3
C-H,CC(=O)OCN([C]=O)CS + hydrogen atom ([H]),401.0
C-C,methyl radical ([CH3]) + O=[C]OCN(C=O)CS,399.9
C-H,CC(=O)OCN([CH]S)C=O + hydrogen atom ([H]),393.9
C-N,CC(=O)OC[N]C=O + [CH2]S,381.0
S-H,CC(=O)OCN(C=O)C[S] + hydrogen atom ([H]),370.7
C-O,CC([O])=O + [CH2]N(C=O)CS,359.8
C-S,[CH2]N(C=O)COC(C)=O + sulfanyl radical ([SH]),293.1